**Vibrations, computed (isolated molecules, harmonic)**

CC(=O)[C@H]1CCC[C@@H](C(C)(C)C)N1, C11H21NO

Vibrational wavenumbers, cm⁻¹: 40, 52, 118, 121, 127, 172, 214, 247, 254, 260, 271, 283, 309, 345, 354, 376, 412, 440, 459, 483, 521, 557, 561, 635, 772, 780, 804, 857, 889, 911, 948, 953, 956, 960, 977, 986, 996, 1042, 1045, 1069, 1088, 1126, 1162, 1168, 1190, 1219, 1225, 1252, 1266, 1295, 1300, 1325, 1344, 1349, 1369, 1385, 1387, 1400, 1401, 1406, 1408, 1431, 1472, 1473, 1483, 1485, 1488, 1490, 1493, 1500, 1500, 1511, 1525, 1532, 1768, 2850, 2877, 3018, 3023, 3027, 3034, 3037, 3045, 3048, 3079, 3094, 3096, 3099, 3101, 3102, 3107, 3116, 3117, 3126, 3163, 3558
Zero-point energy: 810.4 kJ/mol
Entropy at 298.15 K (vibrations below 60 cm^-1 counted as 60): 488.3 J/(mol K)
Rotational constants (GHz): 1.319, 0.505, 0.406

CC(=O)[C@H]1CCC[C@H](C2CC2)N1, C10H17NO

Vibrational wavenumbers, cm⁻¹: 54, 72, 87, 131, 162, 178, 211, 277, 303, 332, 396, 413, 432, 472, 497, 530, 573, 684, 759, 787, 798, 838, 845, 866, 892, 914, 928, 974, 975, 991, 993, 1039, 1052, 1078, 1079, 1101, 1124, 1137, 1158, 1189, 1198, 1204, 1221, 1239, 1241, 1291, 1312, 1328, 1349, 1368, 1375, 1388, 1391, 1397, 1445, 1470, 1473, 1482, 1486, 1494, 1503, 1506, 1520, 1764, 2953, 2999, 3011, 3030, 3043, 3052, 3079, 3087, 3100, 3114, 3139, 3144, 3161, 3162, 3226, 3239, 3516
Zero-point energy: 680.8 kJ/mol
Entropy at 298.15 K (vibrations below 60 cm^-1 counted as 60): 447.5 J/(mol K)
Rotational constants (GHz): 1.544, 0.660, 0.537

CC(=O)[C@H]1CCC[C@@H](C2CC2)N1, C10H17NO

Vibrational wavenumbers, cm⁻¹: 51, 67, 116, 120, 147, 171, 211, 264, 285, 323, 358, 418, 431, 471, 510, 531, 564, 632, 778, 782, 799, 836, 847, 879, 887, 926, 936, 972, 981, 987, 1000, 1046, 1053, 1076, 1081, 1117, 1137, 1152, 1171, 1194, 1201, 1208, 1220, 1222, 1254, 1291, 1310, 1324, 1339, 1365, 1375, 1384, 1397, 1400, 1440, 1472, 1473, 1474, 1484, 1486, 1491, 1500, 1520, 1770, 2852, 2883, 3018, 3034, 3037, 3046, 3079, 3087, 3094, 3117, 3140, 3146, 3163, 3164, 3228, 3241, 3535
Zero-point energy: 679.3 kJ/mol
Entropy at 298.15 K (vibrations below 60 cm^-1 counted as 60): 450.4 J/(mol K)
Rotational constants (GHz): 1.609, 0.573, 0.443

CC(=O)[C@H]1CCC[C@H](CO)N1, C8H15NO2

Vibrational wavenumbers, cm⁻¹: 59, 91, 108, 136, 178, 198, 272, 295, 315, 376, 377, 430, 480, 499, 529, 576, 631, 704, 759, 818, 839, 886, 895, 918, 975, 978, 988, 1010, 1042, 1080, 1105, 1124, 1136, 1168, 1191, 1212, 1224, 1262, 1294, 1314, 1334, 1360, 1366, 1376, 1383, 1391, 1398, 1419, 1444, 1470, 1486, 1490, 1496, 1505, 1508, 1527, 1766, 2984, 2997, 3002, 3013, 3044, 3045, 3053, 3082, 3092, 3097, 3103, 3116, 3161, 3494, 3763
Zero-point energy: 605.5 kJ/mol
Entropy at 298.15 K (vibrations below 60 cm^-1 counted as 60): 430.1 J/(mol K)
Rotational constants (GHz): 1.918, 0.765, 0.650

CC(=O)[C@H]1CCC[C@@H](CO)N1, C8H15NO2

Vibrational wavenumbers, cm⁻¹: 53, 97, 110, 132, 135, 172, 234, 276, 307, 330, 380, 455, 469, 483, 515, 569, 588, 616, 790, 849, 873, 878, 925, 938, 965, 978, 982, 1033, 1072, 1085, 1126, 1134, 1146, 1169, 1176, 1203, 1232, 1252, 1299, 1315, 1330, 1341, 1368, 1372, 1382, 1394, 1394, 1415, 1453, 1470, 1478, 1485, 1490, 1494, 1502, 1522, 1776, 2975, 3009, 3020, 3022, 3026, 3030, 3043, 3074, 3077, 3086, 3095, 3113, 3164, 3473, 3766
Zero-point energy: 604.0 kJ/mol
Entropy at 298.15 K (vibrations below 60 cm^-1 counted as 60): 437.5 J/(mol K)
Rotational constants (GHz): 1.580, 0.750, 0.568

CC(=O)[C@H]1CCC[C@H](Cc2ccccc2)N1, C14H19NO

Vibrational wavenumbers, cm⁻¹: 31, 38, 51, 73, 107, 131, 177, 206, 230, 260, 294, 345, 353, 394, 412, 425, 461, 478, 496, 558, 572, 597, 629, 686, 712, 752, 774, 798, 822, 839, 861, 873, 891, 929, 939, 962, 976, 988, 996, 1004, 1019, 1023, 1050, 1077, 1080, 1099, 1118, 1136, 1153, 1172, 1189, 1196, 1199, 1230, 1236, 1252, 1294, 1312, 1322, 1334, 1352, 1361, 1367, 1375, 1388, 1393, 1399, 1413, 1470, 1482, 1486, 1486, 1491, 1495, 1503, 1514, 1533, 1632, 1654, 1765, 2975, 2999, 3013, 3025, 3027, 3042, 3052, 3080, 3083, 3091, 3101, 3114, 3160, 3168, 3170, 3184, 3194, 3206, 3508
Zero-point energy: 803.7 kJ/mol
Entropy at 298.15 K (vibrations below 60 cm^-1 counted as 60): 507.1 J/(mol K)
Rotational constants (GHz): 1.151, 0.270, 0.251